# Calculated binding of pairs of molecules (isolated molecules, best geometry found, against the relaxed molecules far apart, machine-learned potential, ±0.1 kcal/mol)

pair: interaction energy (kcal/mol)
Cc1cncs1 with C1CCOC1: -5.3
CS(C)(=O)=O with O=CC=O: -6.8
CNC(=O)CS with CN(C)C: -8.1
CN(C)C with CF: -3.4
C=COCCl with c1ccncc1: -5.0
[Br-] with FC(F)F: -13.8

24
Cc1cncs1 and C1CCOC1, interaction energy -5.3 kcal/mol
C 4.6559 -0.4755 0.7495
C 3.1796 -0.2574 0.7112
C 2.2251 -1.0276 0.1165
N 0.9245 -0.5969 0.2330
C 0.8798 0.5074 0.9212
S 2.4091 1.0851 1.4628
H 5.0184 -0.5729 1.7716
H 4.8997 -1.3908 0.2140
H 5.1934 0.3468 0.2798
H 2.4333 -1.9362 -0.4278
H -0.0378 1.0372 1.1394
C -3.1099 -0.5857 -0.6396
C -2.1169 0.1195 -1.5587
C -1.9699 1.4673 -0.8686
O -2.1583 1.2245 0.5304
C -2.6345 -0.1132 0.7240
H -3.0903 -1.6691 -0.7340
H -4.1247 -0.2349 -0.8306
H -1.1639 -0.4080 -1.5468
H -2.4639 0.2146 -2.5853
H -0.9859 1.9136 -1.0137
H -2.7297 2.1757 -1.2074
H -1.8126 -0.7381 1.0827
H -3.4204 -0.0855 1.4764

17
CS(C)(=O)=O and O=CC=O, interaction energy -6.8 kcal/mol
C 0.1640 1.6868 -0.6492
S 0.5001 -0.0405 -0.7503
C 2.0174 -0.1341 -1.6451
O 0.7465 -0.5280 0.5804
O -0.5265 -0.6559 -1.5405
H 0.9760 2.1784 -0.1206
H -0.7622 1.7712 -0.0842
H 0.0388 2.0837 -1.6526
H 1.8747 0.2832 -2.6379
H 2.2540 -1.1934 -1.7108
H 2.7923 0.3917 -1.0949
O -1.9675 0.7240 1.7076
C -1.5945 -0.3031 2.2206
C -1.7396 -1.6431 1.5290
O -1.5911 -2.6664 2.1491
H -1.1660 -0.3478 3.2336
H -2.0164 -1.6065 0.4658